## Calculated conformers (gas phase, atoms numbered as in the SMILES, hydrogens last, ±0.1 kcal/mol)

### Cc1cc(P(C)C)cc2cc(CCO)c(Nc3cnncn3)cc12

conformer,shape,relative energy (kcal/mol)
1,C3-C4-P5-C6 -49°; C10-C11-C12-C13 -97°; C11-C12-C13-O14 -72°; C12-C13-O14-H41 168°; C11-C15-N16-C17 157°; hydrogen bond N16-H···O14 1.89 Å,0.00
2,C3-C4-P5-C6 -173°; C10-C11-C12-C13 97°; C11-C12-C13-O14 72°; C12-C13-O14-H41 -168°; C11-C15-N16-C17 -155°; hydrogen bond N16-H···O14 1.89 Å,0.22
3,C3-C4-P5-C6 73°; C10-C11-C12-C13 95°; C11-C12-C13-O14 66°; C12-C13-O14-H41 -177°; C11-C15-N16-C17 -138°; hydrogen bond N16-H···O14 1.98 Å,0.41
4,C3-C4-P5-C6 -170°; C10-C11-C12-C13 -100°; C11-C12-C13-O14 -178°; C12-C13-O14-H41 -180°; C11-C15-N16-C17 -130°,3.96
5,C3-C4-P5-C6 -170°; C10-C11-C12-C13 -99°; C11-C12-C13-O14 66°; C12-C13-O14-H41 -172°; C11-C15-N16-C17 -122°,4.17

### O=C(O)[C@H](CC1CCC1)[C@H]1CO1

conformer,shape,relative energy (kcal/mol)
1,O1-C2-O3-H13 1°; O1-C2-C4-C5 67°; C2-C4-C5-C6 63°; C4-C5-C6-C7 170°; C2-C4-C10-C11 -146°,0.00
2,O1-C2-O3-H13 0°; O1-C2-C4-C5 85°; C2-C4-C5-C6 175°; C4-C5-C6-C7 -177°; C2-C4-C10-C11 -142°,0.68
3,O1-C2-O3-H13 -1°; O1-C2-C4-C5 -112°; C2-C4-C5-C6 60°; C4-C5-C6-C7 -75°; C2-C4-C10-C11 -139°,0.73
4,O1-C2-O3-H13 1°; O1-C2-C4-C5 64°; C2-C4-C5-C6 64°; C4-C5-C6-C7 74°; C2-C4-C10-C11 -146°,0.98
5,O1-C2-O3-H13 -1°; O1-C2-C4-C5 72°; C2-C4-C5-C6 69°; C4-C5-C6-C7 65°; C2-C4-C10-C11 100°,0.98